Reaction energies, calculated (isolated molecules, 298.15 K, ±0.6 kcal/mol)

reaction	type	reaction enthalpy (kcal/mol)	ΔG (kcal/mol)
Sc1ccnnn1 + nitric acid, O[N+](=O)[O-] → O=[N+]([O-])c1cnnnc1S + water, O	nitration of the aromatic ring with nitric acid	-23.0	-21.4
Sc1ccnnn1 + nitric acid, O[N+](=O)[O-] → O=[N+]([O-])c1cc(S)nnn1 + water, O	nitration of the aromatic ring with nitric acid	-23.1	-21.8
Sc1cn[nH]c1 + nitric acid, O[N+](=O)[O-] → O=[N+]([O-])c1n[nH]cc1S + water, O	nitration of the aromatic ring with nitric acid	-25.2	-23.6
Sc1cn[nH]c1 + nitric acid, O[N+](=O)[O-] → O=[N+]([O-])c1[nH]ncc1S + water, O	nitration of the aromatic ring with nitric acid	-26.5	-24.7
Sc1cn[nH]n1 + nitric acid, O[N+](=O)[O-] → O=[N+]([O-])c1n[nH]nc1S + water, O	nitration of the aromatic ring with nitric acid	-23.8	-21.9
Sc1cn[nH]n1 + chlorine, ClCl → Sc1n[nH]nc1Cl + hydrogen chloride, Cl	chlorination of the aromatic ring	-26.2	-25.6
Sc1cnncn1 + nitric acid, O[N+](=O)[O-] → O=[N+]([O-])c1nncc(S)n1 + water, O	nitration of the aromatic ring with nitric acid	-21.2	-19.9
Sc1cnncn1 + chlorine, ClCl → Sc1ncnnc1Cl + hydrogen chloride, Cl	chlorination of the aromatic ring	-28.8	-28.1
Sc1nc[nH]n1 + chlorine, ClCl → Sc1n[nH]c(Cl)n1 + hydrogen chloride, Cl	chlorination of the aromatic ring	-26.1	-25.5
Sc1nc[nH]n1 + nitric acid, O[N+](=O)[O-] → O=[N+]([O-])c1nc(S)n[nH]1 + water, O	nitration of the aromatic ring with nitric acid	-21.5	-20.2
Sc1nnc[nH]1 + nitric acid, O[N+](=O)[O-] → O=[N+]([O-])c1nnc(S)[nH]1 + water, O	nitration of the aromatic ring with nitric acid	-22.4	-21.0
Sc1nnc[nH]1 + chlorine, ClCl → Sc1nnc(Cl)[nH]1 + hydrogen chloride, Cl	chlorination of the aromatic ring	-25.7	-25.3
c1[nH]cc2c1CCN2 + chlorine, ClCl → ClC1Cc2c[nH]cc2N1 + hydrogen chloride, Cl	chlorination of a saturated carbon	-35.2	-34.7
c1[nH]cc2c1CCN2 + nitric acid, O[N+](=O)[O-] → O=[N+]([O-])c1[nH]cc2c1NCC2 + water, O	nitration of the aromatic ring with nitric acid	-36.3	-34.8
c1[nH]cc2c1OCO2 + chlorine, ClCl → ClC1Oc2c[nH]cc2O1 + hydrogen chloride, Cl	chlorination of a saturated carbon	-33.8	-33.3